## Geometry, calculated (isolated molecules, Å, at the energy minimum)

13
C2H4F3N3S
N 1.8670 1.4469 0.5999
C -0.7968 -1.6545 -0.4216
S -1.0773 2.1584 0.4520
F -0.5818 -2.0586 0.8347
H 1.5983 2.3358 0.1870
H 1.3775 -0.3002 -0.3213
H 1.7092 1.5557 1.5961
N -1.1105 -0.2906 -0.5362
F -1.8034 -2.3627 -0.9121
N 0.9578 0.4902 0.1350
H -2.0983 -0.0927 -0.5290
F 0.3139 -1.9654 -1.1051
C -0.3556 0.7375 0.0206

Structure: NNC(=S)NC(F)(F)F

30
C9H19OP
H 3.5490 -2.0187 -2.4073
H 3.5784 -0.5275 -1.4445
H -2.7980 -0.3884 1.3405
C 1.1618 -1.0396 1.1107
H 0.0664 -0.6446 2.9806
C -0.5243 0.1352 -0.2269
C -0.1252 -0.8036 1.9198
H -2.7392 3.6271 0.8757
H 0.1466 0.0577 -3.2052
H -2.9143 1.5595 -0.1652
C -0.8028 0.3935 1.2538
C -2.2734 0.5329 1.6119
H -0.7840 -1.6717 1.8328
P 1.3047 -1.4415 -1.6775
C -2.9612 1.6896 0.9202
H -0.2804 1.3084 1.5460
H -0.6872 1.0091 -0.8571
C 1.1868 -0.2271 -3.0523
C 3.1351 -1.5216 -1.5305
H -2.3798 0.6594 2.6917
C 0.9374 -0.3357 -0.2547
H 1.3577 -2.1066 0.9889
H -1.1861 -0.6644 -0.5813
H 1.5879 0.5422 -0.3221
H 2.0285 -0.6124 1.6139
O -2.3005 2.8910 1.3038
H 1.5463 -0.6869 -3.9726
H 1.7759 0.6699 -2.8507
H 3.4084 -2.1080 -0.6540
H -4.0144 1.7228 1.2115

Structure: CP(C)[C@@H]1CC[C@H](CCO)C1

29
C8H16O3SSi
H 1.0154 -0.9673 3.1142
H -0.2099 1.5079 -1.2545
H 0.0904 3.1045 3.4474
H -1.7748 -2.8113 -2.8603
C 1.4091 -0.9401 -0.0871
C -0.5487 0.9479 -2.1267
H 1.2998 -1.8038 -2.0069
C 1.1452 3.0512 3.1931
H 1.7535 3.4912 3.9738
H 1.3128 3.5529 2.2442
C 0.6734 -1.6920 -1.1244
C 0.8957 0.9568 2.2066
H -1.4410 1.4386 -2.5200
H -0.8290 -1.7826 -3.9376
H -1.7886 -0.2944 0.5900
C 1.4007 -0.4710 2.2259
C -1.5609 -1.7758 -3.1288
S 2.6325 0.1080 -0.3659
O 0.8955 -1.2031 1.1285
H -3.1110 -0.4234 -0.5740
H -2.3569 -1.8863 0.0630
H 0.2316 1.0005 -2.8867
O -0.0037 1.3657 1.5232
H -2.4811 -1.3362 -3.5164
H 0.3910 -2.6756 -0.7429
Si -0.9330 -0.8106 -1.6582
C -2.1621 -0.8630 -0.2613
O 1.5660 1.6831 3.1034
H 2.4882 -0.4717 2.2386

Structure: COC(=O)COC(=S)C[Si](C)(C)C

24
C10H10FNO2
C 1.0269 -1.1746 1.0146
C 1.6687 1.3610 1.9824
H -2.8800 0.4213 -2.2886
N -0.9838 0.9409 -4.3000
C 2.2935 -0.9364 1.5399
H 0.6220 0.2045 -1.6644
H -0.3291 1.8982 1.4478
H -2.3266 -1.8495 -0.2974
H -0.3796 -1.1979 -2.0603
H -2.0463 0.0317 1.0240
F 3.8109 0.5661 2.5137
O -2.7342 0.0276 -1.4236
C 0.0780 -0.1576 0.9667
C 2.5903 0.3293 2.0080
C 0.4073 1.1047 1.4604
C -0.3692 -0.1110 -1.9869
H 0.7670 -2.1569 0.6505
C -0.6623 0.4636 -3.2968
H -1.3286 1.4211 -0.8114
C -1.4277 0.3446 -0.9782
H 1.9375 2.3320 2.3702
C -1.2806 -0.3824 0.3595
O -1.4939 -1.7655 0.1778
H 3.0399 -1.7149 1.5921

Structure: N#CC[C@@H](O)[C@@H](O)c1ccc(F)cc1

31
C12H16O3
H 1.8116 -0.8424 -0.1418
H 0.7227 -3.3164 1.2837
C -0.6848 -0.2183 0.6447
H -2.6372 -1.7583 1.8276
H -0.2270 4.1524 -1.8666
H -1.9598 4.1941 -1.4579
C -0.6437 -1.7127 0.8670
H 1.1563 -1.7990 2.0456
H 3.0203 -2.6578 -2.1514
H -0.2364 2.7161 2.3198
H 2.7029 -2.3370 0.1959
C -0.9520 1.6975 -0.8242
H -1.1583 2.0774 -1.8126
C -1.5878 -2.0636 1.9922
H 1.5661 -2.6944 -3.1721
C 2.0223 -2.2343 -2.3002
C -0.4276 0.6630 1.7014
C -0.6929 2.5567 0.2387
C -0.4304 2.0320 1.5063
H -0.2255 0.2702 2.6905
C -0.9454 0.3189 -0.6083
H -1.1377 -0.3467 -1.4398
C 1.7078 -1.9267 -0.0117
H 2.1218 -1.1574 -2.4696
O 1.1895 -2.4981 -1.1964
H -0.9020 5.5455 -0.9950
H -1.0430 -2.1901 -0.0326
O -0.6745 3.9121 0.1459
C -0.9588 4.4700 -1.1218
C 0.7650 -2.2385 1.1267
O -1.2616 -2.6142 3.0159

Structure: COCC[C@@H](C=O)c1ccc(OC)cc1